Calculated positions (Å) and forces (eV/Å, ±0.009), a distorted molecule. Atoms in the order of the SMILES, hydrogens last

COCN(C)/C=C/OC(F)(F)F

Energy above the relaxed shape: 0.28 eV

{"atoms": ["C", "O", "C", "N", "C", "C", "C", "O", "C", "F", "F", "F", "H", "H", "H", "H", "H", "H", "H", "H", "H", "H"],
 "positions": [[-0.52, 2.62, -0.89], [-0.86, 2.66, 0.48], [-0.08, 1.8, 1.27], [-0.28, 0.4, 1.03], [-1.61, -0.12, 1.26], [0.51, -0.23, 0.1], [0.19, -1.35, -0.56], [1.13, -1.85, -1.48], [1.67, -3.03, -1.14], [2.38, -2.97, -0.02], [2.48, -3.41, -2.12], [0.83, -3.91, -0.98], [-1.1, 3.39, -1.39], [0.55, 2.83, -1.03], [-0.74, 1.65, -1.34], [-0.36, 2.03, 2.3], [0.99, 2.02, 1.12], [-2.07, 0.45, 2.06], [-1.55, -1.16, 1.55], [-2.24, -0.04, 0.36], [1.48, 0.22, -0.08], [-0.73, -1.9, -0.5]],
 "forces": [[-0.01, 0.0, -0.01], [0.01, -0.01, 0.0], [-0.01, -0.02, -0.01], [0.02, 0.05, 0.01], [-0.03, 0.01, 0.0], [-0.03, -0.04, 0.0], [0.13, -0.02, -0.07], [0.06, 0.73, -0.13], [2.75, 2.91, -0.51], [0.58, 0.34, 0.36], [0.6, 0.17, -0.42], [-4.04, -4.13, 0.76], [0.0, -0.01, 0.01], [0.01, 0.0, 0.0], [0.0, 0.02, 0.01], [0.0, 0.01, 0.01], [-0.01, 0.0, 0.0], [0.0, -0.01, -0.01], [0.0, 0.0, 0.01], [0.01, 0.0, 0.01], [0.0, 0.0, -0.01], [-0.04, 0.0, 0.01]]}